Bond strengths (computed, gas phase, 298.15 K, machine-learned potential, ±2 kJ/mol)

C=CC(CC(=O)O)OCC=C[N+](=O)[O-]

bond: radicals formed; bond dissociation enthalpy (kJ/mol)
- C-H: C=CC(CC(=O)O)OCC=[C][N+](=O)[O-] + hydrogen atom ([H]); 485.8
- C-H: C=CC(CC(=O)O)OC[C]=C[N+](=O)[O-] + hydrogen atom ([H]); 466.5
- C-H: [CH]=CC(CC(=O)O)OCC=C[N+](=O)[O-] + hydrogen atom ([H]); 464.6
- O-H: C=CC(CC([O])=O)OCC=C[N+](=O)[O-] + hydrogen atom ([H]); 459.1
- C-O: C=CC(C[C]=O)OCC=C[N+](=O)[O-] + hydroxyl radical ([OH]); 458.9
- C-H: C=[C]C(CC(=O)O)OCC=C[N+](=O)[O-] + hydrogen atom ([H]); 456.8
- C-C: [CH2]OC(C=C)CC(=O)O + [CH]=C[N+](=O)[O-]; 426.3
- C-C: vinyl radical ([CH]=C) + O=C(O)C[CH]OCC=C[N+](=O)[O-]; 408.8
- C-H: C=CC([CH]C(=O)O)OCC=C[N+](=O)[O-] + hydrogen atom ([H]); 406.8
- C-C: [CH2]C(C=C)OCC=C[N+](=O)[O-] + O=[C]O; 390.8
- C-H: C=C[C](CC(=O)O)OCC=C[N+](=O)[O-] + hydrogen atom ([H]); 355.0
- C-H: C=CC(CC(=O)O)O[CH]C=C[N+](=O)[O-] + hydrogen atom ([H]); 326.1
- C-O: C=C[CH]CC(=O)O + [O]CC=C[N+](=O)[O-]; 308.6
- C-N: [CH]=CCOC(C=C)CC(=O)O + O=[N+][O-]; 304.1
- C-O: C=CC([O])CC(=O)O + [CH2]C=C[N+](=O)[O-]; 299.1
- C-C: C=C[CH]OCC=C[N+](=O)[O-] + [CH2]C(=O)O; 290.4

C=CC(CC(C)=O)OCC=CBr

- C-H: [CH]=CC(CC(C)=O)OCC=CBr + hydrogen atom ([H]); 466.1
- C-H: C=[C]C(CC(C)=O)OCC=CBr + hydrogen atom ([H]); 457.2
- C-H: C=CC(CC(C)=O)OCC=[C]Br + hydrogen atom ([H]); 454.0
- C-H: C=CC(CC(C)=O)OC[C]=CBr + hydrogen atom ([H]); 451.8
- C-C: vinyl radical ([CH]=C) + CC(=O)C[CH]OCC=CBr; 410.8
- C-C: [CH2]OC(C=C)CC(C)=O + [CH]=CBr; 410.3
- C-H: [CH2]C(=O)CC(C=C)OCC=CBr + hydrogen atom ([H]); 402.8
- C-H: C=CC([CH]C(C)=O)OCC=CBr + hydrogen atom ([H]); 397.3
- C-H: C=C[C](CC(C)=O)OCC=CBr + hydrogen atom ([H]); 358.2
- C-C: [CH2]C(C=C)OCC=CBr + acetyl radical (C[C]=O); 357.8
- C-C: C=CC(C[C]=O)OCC=CBr + methyl radical ([CH3]); 355.5
- C-Br: [CH]=CCOC(C=C)CC(C)=O + bromine atom ([Br]); 339.6
- C-H: C=CC(CC(C)=O)O[CH]C=CBr + hydrogen atom ([H]); 338.8
- C-O: C=C[CH]CC(C)=O + [O]CC=CBr; 310.8
- C-O: C=CC([O])CC(C)=O + [CH2]C=CBr; 298.9
- C-C: C=C[CH]OCC=CBr + [CH2]C(C)=O; 285.7